Computed positions (bohr) and forces (hartree/bohr, ±0.00018), one bond to hydrogen stretched or pressed. Atoms in the order of the SMILES, hydrogens last

molecule,bond,relaxed length (bohr),length (bohr),"force on H, away from its neighbour (hartree/bohr)",energy above the relaxed shape (hartree)
C#CC[C@H]1C(=O)NC(=O)[C@@H]1S,C1–H12,2.008,2.609,-0.1070,0.0430
Nc1ccc(CC(F)=C=O)cc1,C11–H19,2.047,2.456,-0.0803,0.0201
OB(O)[C@H]1CC[C@H](C(F)(F)F)C1,C4–H15,2.071,1.822,0.1197,0.0130
CC(=O)OC[C@H](C#N)CCO,C1–H13,2.047,1.884,0.0750,0.0057

C#CC[C@H]1C(=O)NC(=O)[C@@H]1S:

{"atoms": ["C", "C", "C", "C", "C", "O", "N", "C", "O", "C", "S", "H", "H", "H", "H", "H", "H", "H"],
 "positions": [[-1.299, -5.249, 0.216], [-1.806, -3.369, -0.965], [-2.32, -1.009, -2.302], [-0.945, 1.23, -1.079], [-1.922, 1.64, 1.598], [-4.07, 2.065, 2.207], [0.102, 1.399, 3.228], [2.376, 0.861, 2.067], [4.354, 0.5, 3.127], [1.909, 0.848, -0.768], [3.618, 3.439, -2.222], [-0.766, -7.429, 1.547], [-1.725, -1.178, -4.268], [-4.342, -0.624, -2.287], [-1.377, 2.93, -2.163], [-0.079, 1.54, 5.118], [2.55, -0.945, -1.539], [5.862, 2.849, -1.209]],
 "forces": [[0.0228, -0.0921, 0.0564], [-0.0008, 0.0021, -0.0015], [0.0005, 0.0004, -0.0005], [-0.0004, 0.0004, -0.0003], [0.0001, 0.0, 0.0], [-0.0001, -0.0001, 0.0001], [-0.0002, 0.0, -0.0006], [0.0002, -0.0001, 0.0006], [-0.0001, 0.0, -0.0002], [0.0, 0.0004, -0.0001], [0.0003, 0.0, 0.0], [-0.0219, 0.0894, -0.0546], [0.0, 0.0001, 0.0002], [-0.0004, 0.0001, 0.0001], [0.0001, -0.0004, 0.0003], [0.0, 0.0, 0.0003], [0.0, -0.0003, 0.0], [-0.0002, 0.0, -0.0001]]}

Nc1ccc(CC(F)=C=O)cc1:

{"atoms": ["N", "C", "C", "C", "C", "C", "C", "F", "C", "O", "C", "C", "H", "H", "H", "H", "H", "H", "H", "H"],
 "positions": [[-6.112, 3.095, -0.082], [-3.736, 1.958, -0.26], [-1.77, 3.138, -1.557], [0.552, 1.943, -1.824], [0.974, -0.448, -0.821], [3.503, -1.739, -1.103], [4.878, -1.992, 1.34], [5.546, 0.174, 2.537], [5.426, -4.159, 2.448], [5.884, -6.118, 3.352], [-0.997, -1.618, 0.477], [-3.321, -0.445, 0.753], [-6.08, 4.991, -0.206], [-7.141, 2.517, 1.41], [-2.063, 4.995, -2.362], [2.058, 2.894, -2.83], [3.264, -3.632, -1.89], [4.683, -0.683, -2.426], [-0.653, -3.844, 1.456], [-4.834, -1.393, 1.753]],
 "forces": [[-0.0002, -0.0012, 0.0007], [0.001, 0.0007, -0.0008], [-0.0003, 0.0005, -0.0001], [-0.0012, 0.0001, 0.0003], [0.0021, -0.0052, 0.0018], [0.0008, -0.0002, 0.0004], [0.0, -0.0003, -0.0001], [0.0, -0.0001, -0.0001], [-0.0006, 0.0018, -0.001], [0.0004, -0.0012, 0.0006], [0.0095, -0.064, 0.0279], [-0.0007, -0.0048, 0.0028], [0.0001, 0.0004, 0.0001], [0.0002, 0.0004, -0.0005], [0.0001, 0.0001, 0.0], [0.0, -0.0003, 0.0002], [-0.0002, 0.0002, 0.0], [-0.0001, 0.0001, 0.0001], [-0.0108, 0.0728, -0.032], [0.0001, 0.0004, -0.0003]]}

OB(O)[C@H]1CC[C@H](C(F)(F)F)C1:

{"atoms": ["O", "B", "O", "C", "C", "C", "C", "C", "F", "F", "F", "C", "H", "H", "H", "H", "H", "H", "H", "H", "H", "H"],
 "positions": [[6.337, -1.944, -0.091], [4.46, -0.353, 0.698], [5.135, 1.639, 2.183], [1.578, -0.709, 0.044], [-0.045, -1.422, 2.346], [-2.749, -1.029, 1.409], [-2.59, 1.289, -0.351], [-4.052, 0.885, -2.753], [-4.011, 2.937, -4.238], [-3.124, -1.033, -4.132], [-6.487, 0.353, -2.3], [0.254, 1.708, -0.874], [5.733, -3.285, -1.142], [6.919, 1.661, 2.509], [1.352, -2.003, -1.218], [0.286, -3.34, 3.017], [0.374, -0.127, 3.897], [-3.35, -2.682, 0.336], [-4.108, -0.753, 2.928], [-3.427, 2.951, 0.526], [0.63, 2.126, -2.854], [0.917, 3.31, 0.234]],
 "forces": [[-0.0001, -0.0005, -0.0005], [-0.0014, 0.0021, 0.0018], [0.0008, -0.0003, 0.0], [0.0149, 0.0811, 0.0782], [0.0007, 0.0016, 0.0021], [-0.0005, 0.0001, 0.0002], [0.0, 0.0, -0.0002], [-0.0001, 0.0006, 0.0], [0.0, 0.0, 0.0], [0.0002, -0.0004, -0.0001], [-0.0002, -0.0002, 0.0001], [0.0005, 0.0013, 0.0015], [0.0004, 0.0, 0.0002], [-0.0001, 0.0002, 0.0001], [-0.0148, -0.0851, -0.0828], [0.0, -0.0002, 0.0], [-0.0004, -0.0004, 0.0002], [-0.0001, 0.0, -0.0002], [0.0003, -0.0001, -0.0002], [-0.0001, 0.0001, 0.0001], [0.0, 0.0, -0.0001], [-0.0002, 0.0004, -0.0003]]}

CC(=O)OC[C@H](C#N)CCO:

{"atoms": ["C", "C", "O", "O", "C", "C", "C", "N", "C", "C", "O", "H", "H", "H", "H", "H", "H", "H", "H", "H", "H", "H"],
 "positions": [[1.96, 1.817, -5.407], [0.655, 0.179, -3.506], [1.183, -2.002, -3.073], [-1.184, 1.464, -2.324], [-2.681, 0.137, -0.495], [-1.805, 0.748, 2.191], [-2.08, 3.474, 2.642], [-2.266, 5.622, 2.994], [0.901, -0.098, 2.819], [1.103, -2.892, 3.473], [0.072, -4.527, 1.633], [0.587, 2.546, -6.752], [3.287, 0.815, -6.293], [2.803, 3.428, -4.446], [-2.585, -1.881, -0.824], [-4.598, 0.818, -0.775], [-3.117, -0.215, 3.466], [1.572, 0.978, 4.442], [2.149, 0.376, 1.249], [3.087, -3.34, 3.841], [0.054, -3.264, 5.206], [0.788, -4.095, 0.014]],
 "forces": [[-0.0504, 0.0375, 0.0336], [-0.0015, 0.0008, 0.0007], [0.0003, 0.001, -0.0004], [0.0002, -0.0005, 0.0], [0.0002, 0.0004, 0.0002], [-0.0004, 0.0002, 0.0001], [0.0002, -0.0012, -0.0002], [0.0, 0.0008, 0.0001], [-0.0002, -0.0001, -0.0006], [0.0, 0.0001, -0.0003], [0.0, 0.0001, 0.0003], [-0.0005, 0.0004, 0.0009], [0.0529, -0.0397, -0.0354], [-0.0009, 0.0005, 0.0004], [-0.0001, -0.0003, 0.0], [0.0, -0.0001, 0.0], [0.0002, 0.0002, -0.0001], [0.0002, 0.0002, 0.0004], [-0.0001, 0.0, 0.0002], [0.0, -0.0001, 0.0], [-0.0001, -0.0002, 0.0002], [0.0001, 0.0001, -0.0002]]}